Calculated enthalpies of homolysis (isolated molecules, 298.15 K, machine-learned potential, ±2 kJ/mol):

**CC=C=COC**

bond,radicals formed,enthalpy of homolysis (kJ/mol)
C-C,[CH3] (methyl radical) + [CH]=C=COC,326.0
C-O,[CH]=C=CC + C[O] (methoxy radical),317.4
C-O,CC=C=C[O] + [CH3] (methyl radical),265.6
C-H,[CH2]C=C=COC + [H] (hydrogen atom),369.3
C-H,C[C]=C=COC + [H] (hydrogen atom),358.3
C-H,CC=C=[C]OC + [H] (hydrogen atom),407.4
C-H,[CH2]OC=C=CC + [H] (hydrogen atom),409.8

**COC(CP(C)C)=NCc1ccc(OC)cc1**

bond,radicals formed,enthalpy of homolysis (kJ/mol)
C-O,[CH3] (methyl radical) + COc1ccc(CN=C([O])CP(C)C)cc1,302.6
C-O,C[O] (methoxy radical) + COc1ccc(CN=[C]CP(C)C)cc1,397.4
C-C,CO[C]=NCc1ccc(OC)cc1 + [CH2]P(C)C,379.2
C-P,[CH2]C(=NCc1ccc(OC)cc1)OC + C[P]C,285.5
C-P,COC(C[P]C)=NCc1ccc(OC)cc1 + [CH3] (methyl radical),309.5
C-N,COC(=[N])CP(C)C + [CH2]c1ccc(OC)cc1,281.8
C-C,[CH2]N=C(CP(C)C)OC + COc1cc[c]cc1,386.7
C-O,COC(CP(C)C)=NCc1cc[c]cc1 + C[O] (methoxy radical),425.2
C-O,COC(CP(C)C)=NCc1ccc([O])cc1 + [CH3] (methyl radical),265.5
C-H,[CH2]OC(CP(C)C)=NCc1ccc(OC)cc1 + [H] (hydrogen atom),410.4
C-H,COC([CH]P(C)C)=NCc1ccc(OC)cc1 + [H] (hydrogen atom),377.3
C-H,[CH2]P(C)CC(=NCc1ccc(OC)cc1)OC + [H] (hydrogen atom),408.8
C-H,COC(CP(C)C)=N[CH]c1ccc(OC)cc1 + [H] (hydrogen atom),338.8
C-H,COC(CP(C)C)=NCc1[c]cc(OC)cc1 + [H] (hydrogen atom),469.8
C-H,COC(CP(C)C)=NCc1c[c]c(OC)cc1 + [H] (hydrogen atom),470.1
C-H,[CH2]Oc1ccc(CN=C(CP(C)C)OC)cc1 + [H] (hydrogen atom),407.7

**CC(C)(C)COC(=O)OCS(C)(=O)=O**

bond,radicals formed,enthalpy of homolysis (kJ/mol)
C-C,[CH3] (methyl radical) + C[C](C)COC(=O)OCS(C)(=O)=O,366.1
C-C,C[C](C)C (tert-butyl radical) + [CH2]OC(=O)OCS(C)(=O)=O,373.7
C-O,[CH2]C(C)(C)C + CS(=O)(=O)COC([O])=O,392.3
C-O,CC(C)(C)C[O] + CS(=O)(=O)CO[C]=O,432.7
C-O,CC(C)(C)CO[C]=O + CS(=O)(=O)C[O],425.7
C-O,CC(C)(C)COC([O])=O + [CH2]S(C)(=O)=O,366.2
C-S,[CH2]OC(=O)OCC(C)(C)C + C[S](=O)=O,281.4
C-S,CC(C)(C)COC(=O)OC[S](=O)=O + [CH3] (methyl radical),299.9
C-H,[CH2]C(C)(C)COC(=O)OCS(C)(=O)=O + [H] (hydrogen atom),428.8
C-H,CC(C)(C)[CH]OC(=O)OCS(C)(=O)=O + [H] (hydrogen atom),418.7
C-H,CC(C)(C)COC(=O)O[CH]S(C)(=O)=O + [H] (hydrogen atom),417.5
C-H,[CH2]S(=O)(=O)COC(=O)OCC(C)(C)C + [H] (hydrogen atom),437.6

**CSc1cc(N)cc(S)c1**

bond,radicals formed,enthalpy of homolysis (kJ/mol)
C-S,[CH3] (methyl radical) + Nc1cc([S])cc(S)c1,282.2
C-S,C[S] + Nc1c[c]cc(S)c1,361.0
C-N,CSc1c[c]cc(S)c1 + [NH2] (amino radical),436.5
C-S,CSc1c[c]cc(N)c1 + [SH] (sulfanyl radical),366.5
C-H,[CH2]Sc1cc(N)cc(S)c1 + [H] (hydrogen atom),392.5
C-H,CSc1[c]c(N)cc(S)c1 + [H] (hydrogen atom),474.8
N-H,CSc1cc([NH])cc(S)c1 + [H] (hydrogen atom),385.7
C-H,CSc1cc(N)[c]c(S)c1 + [H] (hydrogen atom),477.2
S-H,CSc1cc(N)cc([S])c1 + [H] (hydrogen atom),334.9
C-H,CSc1[c]c(S)cc(N)c1 + [H] (hydrogen atom),474.3

**CC(=O)NCC(O)O**

bond,radicals formed,enthalpy of homolysis (kJ/mol)
C-C,[CH3] (methyl radical) + O=[C]NCC(O)O,377.2
C-N,C[C]=O (acetyl radical) + [NH]CC(O)O,410.0
C-N,CC([NH])=O + [CH2]C(O)O,417.2
C-C,[CH2]NC(C)=O + O[CH]O,367.5
C-O,CC(=O)NC[CH]O + [OH] (hydroxyl radical),410.9
C-H,[CH2]C(=O)NCC(O)O + [H] (hydrogen atom),412.5
N-H,CC(=O)[N]CC(O)O + [H] (hydrogen atom),458.2
C-H,CC(=O)N[CH]C(O)O + [H] (hydrogen atom),403.0
C-H,CC(=O)NC[C](O)O + [H] (hydrogen atom),394.5
O-H,CC(=O)NCC([O])O + [H] (hydrogen atom),448.0

**CSc1nc(N)co1**

bond,radicals formed,enthalpy of homolysis (kJ/mol)
C-S,[CH3] (methyl radical) + Nc1coc([S])n1,267.9
C-S,C[S] + Nc1co[c]n1,392.6
C-N,CSc1n[c]co1 + [NH2] (amino radical),459.8
C-H,[CH2]Sc1nc(N)co1 + [H] (hydrogen atom),400.8
N-H,CSc1nc([NH])co1 + [H] (hydrogen atom),359.5
C-H,CSc1nc(N)[c]o1 + [H] (hydrogen atom),476.6